Conformers of C=C(CO/C=C\C(=O)O)c1cccs1 (computed, isolated molecules, atoms numbered as in the SMILES, hydrogens last, machine-learned potential, ±0.4 kJ/mol)

conformer: shape | ΔE (kJ/mol)
- 1: C1-C2-C3-O4 -122°; C2-C3-O4-C5 166°; C3-O4-C5-C6 164°; C5-C6-C7-O8 -5°; C6-C7-O9-H21 179° | 0.0
- 2: C1-C2-C3-O4 -122°; C2-C3-O4-C5 69°; C3-O4-C5-C6 -151°; C5-C6-C7-O8 -178°; C6-C7-O9-H21 -1° | 0.6
- 3: C1-C2-C3-O4 7°; C2-C3-O4-C5 77°; C3-O4-C5-C6 -170°; C5-C6-C7-O8 179°; C6-C7-O9-H21 -1° | 3.2
- 4: C1-C2-C3-O4 -2°; C2-C3-O4-C5 -179°; C3-O4-C5-C6 -178°; C5-C6-C7-O8 0°; C6-C7-O9-H21 -180° | 3.4
- 5: C1-C2-C3-O4 121°; C2-C3-O4-C5 175°; C3-O4-C5-C6 -160°; C5-C6-C7-O8 -178°; C6-C7-O9-H21 0° | 4.9